Proton affinities of CC(C)c1cccc(CN)c1, calculated (isolated molecules, 298.15 K, ±0.5 kcal/mol)

{"ion_formed": "CC(C)c1cccc(C[NH3+])c1", "atom": "N", "proton_affinity_kcal_per_mol": 222.6}